**Bonds broken and formed (computed, isolated molecules, 298.15 K, bond dissociation enthalpies in kcal/mol, from a machine-learned potential, ±0.5 kcal/mol)**

CC(C)(C)C1COC([N+](=O)[O-])C1 + hydrogen sulfide (S) -> O=[N+]([O-])C1CC(S)CO1 + isobutane (CC(C)C): ΔH 6.7 kcal/mol
  broken: C-C in CC(C)(C)C1COC([N+](=O)[O-])C1 84.5, S-H in hydrogen sulfide (S) 90.9
  formed: C-S in O=[N+]([O-])C1CC(S)CO1 71.9, C-H in isobutane (CC(C)C) 96.8

CC(C)C1CC(Br)CO1 + hydrogen ([H][H]) -> CC(C)C1CCCO1 + hydrogen bromide (Br): ΔH -12.1 kcal/mol
  broken: C-Br in CC(C)C1CC(Br)CO1 68.7, H-H in hydrogen ([H][H]) 104.1
  formed: C-H in CC(C)C1CCCO1 97.7, Br-H in hydrogen bromide (Br) 87.2

CC(C)C1CC(C(N)=O)CO1 + hydrogen chloride (Cl) -> CC(C)C1OCC(C(N)=O)C1Cl + hydrogen ([H][H]): ΔH 15.5 kcal/mol
  broken: C-H in CC(C)C1CC(C(N)=O)CO1 98.4, Cl-H in hydrogen chloride (Cl) 103.0
  formed: C-Cl in CC(C)C1OCC(C(N)=O)C1Cl 81.8, H-H in hydrogen ([H][H]) 104.1

CC(C)C1CC(C2CC2)CO1 + hydrogen peroxide (OO) -> 2-propanol (CC(C)O) + OC1CC(C2CC2)CO1: ΔH -59.9 kcal/mol
  broken: C-C in CC(C)C1CC(C2CC2)CO1 84.2, O-O in hydrogen peroxide (OO) 50.1
  formed: C-O in 2-propanol (CC(C)O) 95.4, C-O in OC1CC(C2CC2)CO1 98.8

CC(C)C1CC(CO)CO1 + bromine (BrBr) -> CC(Br)C1CC(CO)CO1 + bromomethane (CBr): ΔH -5.6 kcal/mol
  broken: C-C in CC(C)C1CC(CO)CO1 89.7, Br-Br in bromine (BrBr) 46.0
  formed: C-Br in CC(Br)C1CC(CO)CO1 71.1, C-Br in bromomethane (CBr) 70.2